**Computed proton affinities (isolated molecules, 298.15 K, machine-learned potential, ±0.6 kcal/mol)**

CC(=O)CC(C[SiH3])OC(C)=O:

{"ion_formed": "CC(=O)CC(C[SiH3])OC(C)=[OH+]", "atom": "O", "proton_affinity_kcal_per_mol": 213.8}

Cc1nc(CC23CCCCC2CCc2nocc23)ccc1Cl:

{"ion_formed": "Cc1[nH+]c(CC23CCCCC2CCc2nocc23)ccc1Cl", "atom": "N", "proton_affinity_kcal_per_mol": 230.2}
{"ion_formed": "Cc1nc(CC23CCCCC2CCc2[nH+]occ23)ccc1Cl", "atom": "N", "proton_affinity_kcal_per_mol": 220.5}